Enthalpies of homolysis, calculated (gas phase, 298.15 K, machine-learned potential, ±0.5 kcal/mol)

**Cc1ccc(CN(C)N=O)cc1**

| bond | radicals formed | enthalpy of homolysis (kcal/mol) |
| --- | --- | --- |
| N-N | C[N]Cc1ccc(C)cc1 + [N]=O | 47.1 |
| C-N | [CH2]c1ccc(C)cc1 + C[N]N=O | 57.5 |
| C-N | Cc1ccc(C[N]N=O)cc1 + [CH3] | 70.0 |
| C-H | Cc1ccc([CH]N(C)N=O)cc1 + [H] | 84.6 |
| C-H | [CH2]c1ccc(CN(C)N=O)cc1 + [H] | 89.5 |
| C-H | [CH2]N(Cc1ccc(C)cc1)N=O + [H] | 90.3 |
| C-C | Cc1cc[c]cc1 + [CH2]N(C)N=O | 92.9 |
| C-C | [CH3] + CN(Cc1cc[c]cc1)N=O | 103.7 |
| C-H | Cc1[c]cc(CN(C)N=O)cc1 + [H] | 112.6 |
| C-H | Cc1c[c]c(CN(C)N=O)cc1 + [H] | 112.9 |

**C#CCCN(C)C=O**

| bond | radicals formed | enthalpy of homolysis (kcal/mol) |
| --- | --- | --- |
| C-C | C#C[CH2] + [CH2]N(C)C=O | 72.0 |
| C-H | C#C[CH]CN(C)C=O + [H] | 89.9 |
| C-N | C#CCC[N]C=O + [CH3] | 93.1 |
| C-N | C#CCC[N]C + [CH]=O | 93.7 |
| C-H | C#CCCN([CH2])C=O + [H] | 93.9 |
| C-N | C#CC[CH2] + C[N]C=O | 94.6 |
| C-H | C#CCCN(C)[C]=O + [H] | 94.8 |
| C-H | C#CC[CH]N(C)C=O + [H] | 95.0 |
| C-C | [C]#C + [CH2]CN(C)C=O | 125.9 |
| C-H | [C]#CCCN(C)C=O + [H] | 133.2 |